# Calculated conformers of CC(=O)C[P@@H][Si](C)(C)C (isolated molecules, atoms numbered as in the SMILES, hydrogens last, ±0.4 kJ/mol)

conformer: shape, relative energy (kJ/mol)
- 1: C1-C2-C4-P5 -82°; C2-C4-P5-Si6 -42°; C4-P5-Si6-C7 67°, 0.0
- 2: C1-C2-C4-P5 157°; C2-C4-P5-Si6 73°; C4-P5-Si6-C7 17°, 4.8
- 3: C1-C2-C4-P5 -80°; C2-C4-P5-Si6 -170°; C4-P5-Si6-C7 50°, 5.8
- 4: C1-C2-C4-P5 -83°; C2-C4-P5-Si6 -169°; C4-P5-Si6-C7 166°, 5.8
- 5: C1-C2-C4-P5 71°; C2-C4-P5-Si6 179°; C4-P5-Si6-C7 -76°, 9.2